Bonds broken and formed (computed, isolated molecules, 298.15 K, bond dissociation enthalpies in kcal/mol, ±0.5 kcal/mol)

O=C(O)C=CCCO + ammonia, N → NC(O)CC=CC(=O)O + hydrogen, [H][H]: ΔH 10.1 kcal/mol
  broken: C-H in O=C(O)C=CCCO 92.9, N-H in ammonia, N 107.2
  formed: C-N in NC(O)CC=CC(=O)O 85.9, H-H in hydrogen, [H][H] 104.1